Distorted molecules, calculated positions (Å) and forces (kcal/mol/Å, ±0.2). Atoms in the order of the SMILES, hydrogens last

O=C(/C=C/[N+](=O)[O-])OC[SiH3]

Energy above the relaxed shape: 10.4 kcal/mol

17
positions, forces
O -1.160 0.760 -1.249 39.0 -31.1 44.2
C -0.284 0.196 -0.562 -55.4 45.7 -37.1
C 0.927 -0.335 -1.123 62.4 -33.6 -12.2
C 1.189 -0.280 -2.436 -51.6 19.9 -24.7
N 2.367 -0.864 -3.064 -3.2 26.2 6.5
O 3.212 -1.356 -2.360 14.8 -18.4 19.4
O 2.470 -0.699 -4.264 -6.9 -2.4 -15.4
O -0.292 0.049 0.760 -22.7 0.3 2.9
C -1.511 0.553 1.407 48.0 63.7 -8.3
Si -1.302 0.282 3.215 9.3 -20.1 25.8
H 1.677 -0.829 -0.462 -18.1 10.9 -12.4
H 0.475 0.197 -3.192 29.4 -19.1 29.3
H -2.360 0.109 1.009 -33.5 -21.5 -20.0
H -1.568 1.674 1.157 -1.4 -36.2 9.2
H -1.246 -1.200 3.508 3.1 14.2 -4.0
H -2.471 0.795 3.901 -11.2 5.7 3.0
H -0.123 0.992 3.775 -2.0 -4.2 -6.2

COc1ccc(NC(=S)NSC)cc1

Energy above the relaxed shape: 26.5 kcal/mol

26
positions, forces
C -3.478 -0.682 -3.354 19.1 1.8 -64.6
O -2.352 0.185 -3.280 -63.4 31.0 -88.8
C -1.556 0.091 -2.309 57.6 -50.0 109.2
C -0.476 0.973 -2.160 -24.3 32.1 -64.4
C 0.434 0.872 -1.177 -11.6 -30.7 32.8
C 0.318 -0.125 -0.191 -12.0 -31.4 13.7
N 1.307 -0.139 0.822 13.7 5.7 5.0
C 1.735 -1.041 1.748 -54.9 19.6 -43.6
S 1.003 -2.477 1.975 0.5 -33.2 12.3
N 2.718 -0.608 2.545 36.2 -33.7 52.4
S 3.369 0.920 2.639 0.6 7.0 1.5
C 2.167 1.722 3.699 64.5 75.4 10.4
C -0.749 -1.047 -0.231 -12.4 5.0 -37.3
C -1.680 -0.940 -1.345 35.7 11.3 38.5
H -4.089 -0.548 -2.481 -7.7 -10.0 7.4
H -3.055 -1.704 -3.575 -22.5 16.8 16.2
H -4.001 -0.325 -4.308 10.9 -13.9 36.2
H -0.366 1.777 -2.943 -3.4 -21.4 22.2
H 1.192 1.584 -1.130 30.5 21.7 3.5
H 1.850 0.700 0.853 7.3 12.4 -3.7
H 2.904 -1.305 3.314 -2.9 27.0 -28.1
H 2.180 1.344 4.696 -3.4 -10.8 12.3
H 1.230 1.804 3.271 -44.8 -5.7 -18.5
H 2.551 2.852 3.778 -14.7 -53.2 -3.7
H -0.841 -1.902 0.476 3.1 26.6 -15.7
H -2.479 -1.663 -1.342 -1.8 0.6 -5.6

OC(O)(CC(F)F)Oc1ccccc1

Energy above the relaxed shape: 8.3 kcal/mol

24
positions, forces
O -0.443 1.494 1.233 -12.6 54.4 -15.3
C -0.480 0.159 1.356 2.9 -23.8 1.3
O 0.666 -0.191 2.040 -13.1 -20.0 8.6
C -1.671 -0.338 2.108 3.4 -14.6 45.8
C -2.967 -0.244 1.374 14.2 10.0 -26.7
F -3.980 -0.598 2.154 -14.5 -2.4 10.6
F -3.195 1.096 0.987 3.2 -23.1 5.3
O -0.587 -0.478 0.108 26.5 -6.9 -31.5
C 0.510 -0.278 -0.779 -25.7 4.8 26.0
C 0.417 0.712 -1.718 29.2 10.6 -38.0
C 1.495 0.872 -2.651 -23.3 -17.9 39.0
C 2.614 0.057 -2.567 -35.0 -14.8 24.6
C 2.661 -0.971 -1.612 -0.8 20.2 3.9
C 1.633 -1.076 -0.682 2.4 -46.1 18.8
H -1.283 1.812 0.846 14.9 -6.8 7.6
H 1.349 0.401 1.761 14.7 13.3 -5.2
H -1.457 -1.393 2.408 -9.8 16.9 -9.0
H -1.730 0.245 3.047 -2.1 -5.9 -10.4
H -2.960 -0.861 0.467 -5.5 9.5 4.0
H -0.451 1.341 -1.804 -3.7 0.3 2.5
H 1.400 1.609 -3.400 1.2 15.7 -15.1
H 3.377 0.142 -3.263 31.1 5.5 -26.9
H 3.533 -1.606 -1.561 -1.9 -2.7 1.3
H 1.611 -1.893 0.092 4.6 24.0 -21.1

O=C(Cc1ccccc1)C(O)O

Energy above the relaxed shape: 35.9 kcal/mol

22
positions, forces
O -2.007 -2.258 0.449 -2.1 -5.7 -2.7
C -0.924 -1.723 0.395 -30.9 19.9 0.0
C -0.257 -1.322 -0.896 2.4 -1.6 -2.6
C 0.034 0.158 -0.920 -0.6 -0.9 0.6
C -1.011 1.067 -1.089 -0.2 -0.1 -0.2
C -0.766 2.435 -1.080 -0.1 0.0 0.0
C 0.529 2.909 -0.898 0.4 1.1 0.1
C 1.575 2.010 -0.725 0.0 -0.8 0.0
C 1.327 0.641 -0.734 -0.5 0.8 0.0
C -0.161 -1.463 1.699 -59.6 30.0 -40.9
O -0.915 -1.854 2.788 13.1 -5.3 1.9
O 0.895 -2.218 1.302 118.3 -19.0 158.1
H -0.916 -1.612 -1.711 -0.9 0.2 -0.3
H 0.675 -1.884 -0.972 -1.5 1.2 -2.2
H -2.020 0.699 -1.231 0.3 0.0 0.1
H -1.583 3.129 -1.216 -0.1 0.1 0.0
H 0.722 3.973 -0.892 -0.2 -0.7 0.0
H 2.584 2.372 -0.585 0.1 0.2 0.0
H 2.140 -0.059 -0.594 0.2 -0.3 0.0
H 0.071 -0.402 1.810 5.4 -1.5 4.9
H -1.613 -2.430 2.447 -0.1 -0.6 -1.3
H 1.484 -2.175 2.402 -43.6 -17.0 -115.4

CC(=O)C/C=C\c1cccc(OC(C)=O)c1

Energy above the relaxed shape: 9.2 kcal/mol

30
positions, forces
C -2.196 -1.677 2.022 -4.1 3.9 -29.7
C -1.367 -0.447 2.187 -39.3 48.5 19.5
O -1.902 0.670 2.251 19.3 -32.6 -6.9
C 0.106 -0.616 2.329 16.6 -11.6 -25.7
C 0.860 0.622 2.700 21.8 21.5 -38.5
C 1.579 1.416 1.835 -20.7 -32.0 24.0
C 1.702 1.209 0.381 -39.7 -4.8 24.4
C 2.909 1.245 -0.244 55.4 8.6 -4.8
C 3.021 0.991 -1.596 -10.8 -2.7 -34.9
C 1.850 0.695 -2.365 42.4 10.2 30.9
C 0.651 0.666 -1.702 -2.8 -7.3 -1.9
O -0.479 0.400 -2.443 -17.2 9.7 -20.8
C -1.315 -0.602 -2.084 47.7 -17.9 41.0
C -2.461 -0.697 -2.990 -22.5 33.9 -15.1
O -1.036 -1.321 -1.135 -22.8 11.7 -25.4
C 0.554 0.928 -0.358 -19.2 4.1 19.9
H -2.000 -2.365 2.815 4.4 -12.7 10.7
H -3.274 -1.429 2.006 16.4 -2.2 -3.6
H -1.850 -2.120 1.058 -12.7 0.2 14.4
H 0.272 -1.427 3.042 2.3 1.5 2.3
H 0.439 -1.028 1.334 -2.4 8.8 19.1
H 0.862 0.918 3.728 -1.1 0.5 9.9
H 2.154 2.214 2.264 3.5 7.6 3.1
H 3.830 1.488 0.323 -17.1 -5.0 -7.5
H 4.004 1.047 -2.104 -18.8 -2.3 9.9
H 1.930 0.519 -3.406 -2.1 -4.4 -17.1
H -3.153 0.156 -2.805 13.0 -10.2 -1.8
H -3.013 -1.576 -2.810 -10.7 -25.0 5.4
H -2.180 -0.634 -4.045 3.7 -0.4 6.7
H -0.438 0.939 0.129 17.5 0.5 -7.6

C/N=C(\CCN)C(=O)OC

Energy above the relaxed shape: 46.0 kcal/mol

22
positions, forces
C -2.300 1.059 0.925 20.4 -15.8 -67.3
N -0.883 1.000 0.981 51.2 -11.6 -21.3
C -0.191 0.619 -0.053 -8.1 15.3 65.1
C -0.651 0.150 -1.321 -109.6 -40.5 -39.8
C -0.727 -1.414 -1.459 102.1 13.5 13.2
N -1.484 -2.043 -0.422 -24.8 41.1 -13.5
C 1.275 0.576 0.101 106.7 -7.7 -93.6
O 2.039 0.353 -0.992 -79.8 21.6 130.9
O 1.777 0.828 1.319 -13.3 -26.8 -28.7
C 3.220 0.688 1.429 -51.0 173.6 -43.8
H -2.636 1.216 1.850 -32.8 17.9 83.4
H -2.572 1.881 0.296 -10.7 12.2 -11.0
H -2.736 0.152 0.557 -6.9 -11.5 -10.1
H -0.097 0.494 -2.139 23.5 13.6 -21.9
H -1.749 0.449 -1.513 36.6 0.6 10.9
H 0.442 -1.707 -1.434 -52.4 5.6 -2.3
H -1.044 -1.689 -2.443 -13.1 -0.4 -9.4
H -1.474 -3.000 -0.526 -4.0 -56.4 -12.1
H -1.058 -1.895 0.447 14.6 12.1 33.0
H 3.547 -0.168 1.108 39.0 -111.5 -36.6
H 3.592 1.563 0.705 -3.3 -47.3 38.8
H 3.382 0.950 2.422 15.5 2.3 36.3